Vibrations, computed (isolated molecules, harmonic)

C=CC[Si](C)(C)[C@H]1CC[C@H](NO)S[C@@H]2CCCCO[C@@H]21, C15H29NO2SSi:

Frequencies (harmonic, cm-1): 12, 37, 43, 61, 80, 89, 95, 114, 123, 131, 139, 154, 170, 181, 188, 194, 226, 232, 239, 247, 283, 290, 297, 310, 324, 328, 356, 388, 406, 436, 444, 459, 543, 571, 583, 597, 634, 654, 689, 704, 708, 722, 744, 754, 772, 793, 810, 829, 852, 853, 862, 870, 901, 904, 912, 946, 950, 968, 988, 995, 1014, 1029, 1049, 1057, 1064, 1069, 1086, 1100, 1123, 1144, 1159, 1174, 1185, 1188, 1207, 1208, 1222, 1235, 1253, 1275, 1285, 1290, 1292, 1298, 1308, 1316, 1326, 1326, 1338, 1363, 1369, 1375, 1378, 1384, 1393, 1400, 1407, 1429, 1437, 1456, 1460, 1467, 1468, 1470, 1485, 1489, 1490, 1496, 1506, 1506, 1516, 1682, 2922, 3004, 3011, 3015, 3016, 3023, 3023, 3027, 3027, 3030, 3031, 3037, 3046, 3053, 3062, 3070, 3078, 3084, 3092, 3093, 3104, 3107, 3108, 3123, 3133, 3140, 3231, 3478, 3838
Zero-point energy: 267.7 kcal/mol
Entropy at 298.15 K (vibrations below 60 cm^-1 counted as 60): 669.7 J/(mol K)
Rotational constants (GHz): 0.309, 0.265, 0.170

C=CC[Si](C)(C)C[C@H](C)[C@@]1(F)Nc2nnsc2[C@@H]1C, C13H22FN3SSi:

Frequencies (harmonic, cm-1): 26, 40, 50, 59, 80, 106, 116, 119, 134, 145, 163, 169, 189, 198, 213, 220, 222, 238, 271, 284, 291, 292, 302, 314, 400, 401, 422, 440, 492, 514, 524, 565, 570, 614, 644, 654, 673, 684, 696, 702, 710, 718, 750, 753, 769, 788, 832, 855, 857, 865, 913, 928, 949, 969, 1007, 1015, 1020, 1046, 1073, 1082, 1093, 1110, 1128, 1182, 1186, 1188, 1218, 1226, 1237, 1257, 1274, 1284, 1290, 1301, 1324, 1345, 1349, 1380, 1394, 1412, 1420, 1442, 1455, 1460, 1462, 1468, 1470, 1475, 1489, 1500, 1503, 1514, 1516, 1556, 1679, 3005, 3016, 3021, 3027, 3029, 3037, 3044, 3052, 3056, 3098, 3103, 3105, 3106, 3110, 3121, 3131, 3134, 3134, 3141, 3155, 3232, 3576
Zero-point energy: 210.4 kcal/mol
Entropy at 298.15 K (vibrations below 60 cm^-1 counted as 60): 639.1 J/(mol K)
Rotational constants (GHz): 0.407, 0.281, 0.213

C=CC[Si](C)(C)c1cc(C(N)=O)c(NC(C)=O)nn1, C12H18N4O2Si:

Frequencies (harmonic, cm-1): 15, 38, 40, 56, 62, 72, 82, 107, 118, 136, 140, 151, 161, 173, 182, 193, 209, 213, 263, 306, 327, 342, 354, 370, 386, 402, 406, 447, 533, 550, 575, 581, 594, 604, 645, 665, 697, 708, 721, 739, 762, 774, 794, 798, 814, 825, 848, 861, 887, 913, 943, 949, 952, 1026, 1033, 1054, 1064, 1100, 1126, 1145, 1176, 1182, 1226, 1275, 1291, 1297, 1314, 1321, 1328, 1397, 1416, 1436, 1439, 1455, 1458, 1461, 1464, 1468, 1471, 1482, 1493, 1596, 1619, 1636, 1676, 1744, 1767, 3022, 3028, 3036, 3070, 3078, 3108, 3115, 3120, 3129, 3130, 3143, 3150, 3174, 3192, 3223, 3494, 3589, 3722
Zero-point energy: 183.6 kcal/mol
Entropy at 298.15 K (vibrations below 60 cm^-1 counted as 60): 648.1 J/(mol K)
Rotational constants (GHz): 0.520, 0.211, 0.170

C=CC[Si](C)(C)n1ccc(B(O)O)c1, C9H16BNO2Si:

Frequencies (harmonic, cm-1): 22, 30, 50, 56, 80, 94, 136, 148, 153, 162, 175, 195, 199, 230, 283, 312, 337, 419, 427, 470, 496, 542, 580, 600, 616, 639, 668, 697, 703, 718, 726, 734, 774, 822, 827, 850, 862, 868, 928, 946, 949, 990, 1012, 1016, 1035, 1039, 1106, 1115, 1185, 1220, 1225, 1257, 1285, 1295, 1298, 1328, 1377, 1412, 1437, 1440, 1459, 1460, 1462, 1467, 1474, 1518, 1583, 1680, 3030, 3032, 3032, 3083, 3114, 3115, 3120, 3124, 3138, 3150, 3220, 3235, 3239, 3263, 3862, 3894
Zero-point energy: 152.0 kcal/mol
Entropy at 298.15 K (vibrations below 60 cm^-1 counted as 60): 555.0 J/(mol K)
Rotational constants (GHz): 0.989, 0.342, 0.326

C=CC[Si@](C)(CCl)c1c(C)nnc(SC)c1C(=O)CC, C14H21ClN2OSSi:

Frequencies (harmonic, cm-1): 17, 29, 41, 51, 55, 56, 73, 80, 95, 108, 132, 136, 145, 162, 175, 183, 186, 199, 211, 219, 239, 244, 255, 266, 284, 296, 339, 347, 391, 397, 424, 448, 457, 529, 580, 588, 624, 662, 678, 683, 694, 713, 735, 742, 771, 782, 792, 815, 826, 837, 854, 896, 924, 944, 982, 988, 1003, 1016, 1018, 1043, 1054, 1058, 1084, 1109, 1123, 1131, 1183, 1186, 1202, 1219, 1244, 1284, 1294, 1325, 1330, 1356, 1366, 1392, 1421, 1422, 1439, 1447, 1456, 1463, 1465, 1472, 1474, 1479, 1486, 1498, 1502, 1507, 1532, 1553, 1680, 1758, 3028, 3037, 3048, 3051, 3055, 3064, 3065, 3077, 3108, 3116, 3122, 3133, 3136, 3138, 3144, 3144, 3150, 3158, 3162, 3171, 3235
Zero-point energy: 204.1 kcal/mol
Entropy at 298.15 K (vibrations below 60 cm^-1 counted as 60): 701.6 J/(mol K)
Rotational constants (GHz): 0.366, 0.182, 0.161